Conformers (calculated, gas phase, atoms numbered as in the SMILES, hydrogens last, ±0.4 kJ/mol):

CS(=O)(=O)Cc1nccnc1NN:

| conformer | shape | energy above the lowest (kJ/mol) |
| --- | --- | --- |
| 1 | C1-S2-C5-C6 -60°; S2-C5-C6-N7 99°; N10-C11-N12-N13 -6°; C11-N12-N13-H22 87°; hydrogen bond N12-H···O3 2.07 Å | 0.00 |
| 2 | C1-S2-C5-C6 -57°; S2-C5-C6-N7 99°; N10-C11-N12-N13 -7°; C11-N12-N13-H22 -28°; hydrogen bond N12-H···O4 2.06 Å | 0.04 |
| 3 | C1-S2-C5-C6 174°; S2-C5-C6-N7 -102°; N10-C11-N12-N13 7°; C11-N12-N13-H22 -82°; hydrogen bond N12-H···O4 2.00 Å | 10.32 |
| 4 | C1-S2-C5-C6 72°; S2-C5-C6-N7 -83°; N10-C11-N12-N13 138°; C11-N12-N13-H22 101°; hydrogen bond N13-H···O4 2.07 Å | 19.28 |

C=C([C@H](O)Cc1nnsn1)S(C)(=O)=O:

| conformer | shape | energy above the lowest (kJ/mol) |
| --- | --- | --- |
| 1 | C1-C2-C3-O4 98°; C2-C3-O4-H18 59°; C2-C3-C5-C6 -60°; C3-C5-C6-N7 -40°; C1-C2-S11-C12 106°; hydrogen bond O4-H···O14 2.11 Å | 0.00 |
| 2 | C1-C2-C3-O4 -130°; C2-C3-O4-H18 -172°; C2-C3-C5-C6 -171°; C3-C5-C6-N7 -45°; C1-C2-S11-C12 108°; hydrogen bond O4-H···N7 2.01 Å | 0.82 |
| 3 | C1-C2-C3-O4 26°; C2-C3-O4-H18 -82°; C2-C3-C5-C6 59°; C3-C5-C6-N7 48°; C1-C2-S11-C12 -101°; hydrogen bond O4-H···N7 2.02 Å | 1.59 |
| 4 | C1-C2-C3-O4 -117°; C2-C3-O4-H18 -54°; C2-C3-C5-C6 -60°; C3-C5-C6-N7 -55°; C1-C2-S11-C12 -88°; hydrogen bond O4-H···O13 1.97 Å | 3.11 |
| 5 | C1-C2-C3-O4 7°; C2-C3-O4-H18 -81°; C2-C3-C5-C6 59°; C3-C5-C6-N7 48°; C1-C2-S11-C12 88°; hydrogen bond O4-H···N7 2.03 Å | 3.45 |

O=C1N[C@H](Cc2ccccc2)[C@H]1OC(F)(F)F:

| conformer | shape | energy above the lowest (kJ/mol) |
| --- | --- | --- |
| 1 | N3-C4-C5-C6 65°; C4-C5-C6-C7 -93°; C4-C12-O13-C14 -89°; C12-O13-C14-F15 56° | 0.00 |
| 2 | N3-C4-C5-C6 -61°; C4-C5-C6-C7 -97°; C4-C12-O13-C14 -92°; C12-O13-C14-F15 -64° | 2.76 |
| 3 | N3-C4-C5-C6 -175°; C4-C5-C6-C7 -79°; C4-C12-O13-C14 -89°; C12-O13-C14-F15 -175° | 4.17 |

O=C1N[C@H](Cc2ccccc2)[C@@H]1OC(F)(F)F:

| conformer | shape | energy above the lowest (kJ/mol) |
| --- | --- | --- |
| 1 | N3-C4-C5-C6 65°; C4-C5-C6-C7 83°; C4-C12-O13-C14 101°; C12-O13-C14-F15 -175° | 0.00 |
| 2 | N3-C4-C5-C6 65°; C4-C5-C6-C7 -92°; C4-C12-O13-C14 153°; C12-O13-C14-F15 -63° | 3.39 |
| 3 | N3-C4-C5-C6 -177°; C4-C5-C6-C7 -63°; C4-C12-O13-C14 121°; C12-O13-C14-F15 65° | 5.38 |
| 4 | N3-C4-C5-C6 178°; C4-C5-C6-C7 -74°; C4-C12-O13-C14 149°; C12-O13-C14-F15 59° | 6.09 |